## Calculated enthalpies of isomers (isolated molecules, 298.15 K)

### C16H33NSi (±0.3 kcal/mol)

isomer	enthalpy above the lowest of these (kcal/mol)
CC[C@H]1CC[C@H]([Si](C)(C)C)CC[C@@H]2NCCC[C@@H]12	0.0
CC[C@H]1CC[C@@H]([Si](C)(C)C)CC[C@H]2NCCC[C@@H]12	1.8
CC[C@H]1CC[C@H]([Si](C)(C)C)CC[C@H]2NCCC[C@@H]12	3.1
CC[C@H]1CC[C@H]([Si](C)(C)C)CC[C@H]2NCCC[C@H]12	3.6

### C8H16BNO3 (±0.2 kcal/mol)

isomer	enthalpy above the lowest of these (kcal/mol)
C=C[C@H](OC/C=C/N(C)C)B(O)O	0.0
C=C[C@H](OC/C=C\N(C)C)B(O)O	2.9

### C14H14O2 (±0.7 kcal/mol)

isomer	enthalpy above the lowest of these (kcal/mol)
OCCOc1cccc(-c2ccccc2)c1	0.0
c1ccc(O[C@H]2CC[C@@H]2c2ccco2)cc1	28.4
C#C/C=C/O[C@H](C=C)c1ccc(OC)cc1	76.7

### C6H14N2O2 (±0.5 kcal/mol)

isomer	enthalpy above the lowest of these (kcal/mol)
CN(C)CC(=O)N(C)CO	0.0
COCN(C)C(=O)CCN	1.0
COCCC(=O)N(C)CN	1.7
COCC(=O)N(C)CCN	7.9
CN(C)C[C@](N)(O)[C@@H]1CO1	28.7